Electron affinities of radicals (computed, isolated molecules, 298.15 K, ±0.5 kcal/mol)

{"radical": "CO[N]C(C(=O)O)N(C)C", "anion": "CO[N-]C(C(=O)O)N(C)C", "electron_affinity_kcal_per_mol": 35.1}
{"radical": "COc1ccc([C](N)C(=O)O)cc1", "anion": "COc1ccc([C-](N)C(=O)O)cc1", "electron_affinity_kcal_per_mol": 35.1}
{"radical": "COc1ccc(C(N)C([O])=O)cc1", "anion": "COc1ccc(C(N)C(=O)[O-])cc1", "electron_affinity_kcal_per_mol": 86.1}
{"radical": "CONC(O)C([O])=O", "anion": "CONC(O)C(=O)[O-]", "electron_affinity_kcal_per_mol": 96.0}